Conformers, computed (gas phase, atoms numbered as in the SMILES, hydrogens last, ±0.004 eV)

CCO[C@@H](O)[C@H](F)C[C@@](C)(F)ONc1nc2cncnc2s1:

{"conformer": "1", "shape": "C1-C2-O3-C4 176°; C2-O3-C4-O5 64°; O3-C4-O5-H29 67°; O3-C4-C6-F7 -72°; C4-C6-C8-C9 -171°", "energy_above_the_lowest_ev": 0.000}
{"conformer": "2", "shape": "C1-C2-O3-C4 -178°; C2-O3-C4-O5 153°; O3-C4-O5-H29 59°; O3-C4-C6-F7 -64°; C4-C6-C8-C9 -167°", "energy_above_the_lowest_ev": 0.046}
{"conformer": "3", "shape": "C1-C2-O3-C4 -81°; C2-O3-C4-O5 143°; O3-C4-O5-H29 -43°; O3-C4-C6-F7 74°; C4-C6-C8-C9 -154°", "energy_above_the_lowest_ev": 0.120}
{"conformer": "4", "shape": "C1-C2-O3-C4 -179°; C2-O3-C4-O5 145°; O3-C4-O5-H29 -48°; O3-C4-C6-F7 70°; C4-C6-C8-C9 -167°", "energy_above_the_lowest_ev": 0.148}
{"conformer": "5", "shape": "C1-C2-O3-C4 -79°; C2-O3-C4-O5 84°; O3-C4-O5-H29 55°; O3-C4-C6-F7 -175°; C4-C6-C8-C9 50°", "energy_above_the_lowest_ev": 0.194}

CCO[C@@H](O)[C@H](F)C[C@](C)(F)ONc1nc2cncnc2s1:

{"conformer": "1", "shape": "C1-C2-O3-C4 -94°; C2-O3-C4-O5 76°; O3-C4-O5-H29 57°; O3-C4-C6-F7 75°; C4-C6-C8-C9 -67°; hydrogen bond O5-H···O12 1.93 Å; hydrogen bond N13-H···O3 1.96 Å", "energy_above_the_lowest_ev": 0.000}
{"conformer": "2", "shape": "C1-C2-O3-C4 -80°; C2-O3-C4-O5 139°; O3-C4-O5-H29 -40°; O3-C4-C6-F7 74°; C4-C6-C8-C9 -138°; hydrogen bond N13-H···O5 2.19 Å", "energy_above_the_lowest_ev": 0.151}
{"conformer": "3", "shape": "C1-C2-O3-C4 174°; C2-O3-C4-O5 66°; O3-C4-O5-H29 -176°; O3-C4-C6-F7 179°; C4-C6-C8-C9 51°", "energy_above_the_lowest_ev": 0.168}
{"conformer": "4", "shape": "C1-C2-O3-C4 -77°; C2-O3-C4-O5 127°; O3-C4-O5-H29 -50°; O3-C4-C6-F7 69°; C4-C6-C8-C9 -159°", "energy_above_the_lowest_ev": 0.255}
{"conformer": "5", "shape": "C1-C2-O3-C4 170°; C2-O3-C4-O5 66°; O3-C4-O5-H29 -80°; O3-C4-C6-F7 -62°; C4-C6-C8-C9 -168°", "energy_above_the_lowest_ev": 0.273}

NN[C@@H](CO)Oc1ccccc1:

{"conformer": "1", "shape": "H13-N1-N2-C3 81°; N1-N2-C3-C4 171°; N2-C3-C4-O5 -66°; C3-C4-O5-H19 46°; N2-C3-O6-C7 158°", "energy_above_the_lowest_ev": 0.000}
{"conformer": "2", "shape": "H13-N1-N2-C3 -85°; N1-N2-C3-C4 -173°; N2-C3-C4-O5 60°; C3-C4-O5-H19 59°; N2-C3-O6-C7 152°", "energy_above_the_lowest_ev": 0.006}
{"conformer": "3", "shape": "H13-N1-N2-C3 157°; N1-N2-C3-C4 -64°; N2-C3-C4-O5 -176°; C3-C4-O5-H19 -59°; N2-C3-O6-C7 65°", "energy_above_the_lowest_ev": 0.029}
{"conformer": "4", "shape": "H13-N1-N2-C3 163°; N1-N2-C3-C4 -66°; N2-C3-C4-O5 -63°; C3-C4-O5-H19 50°; N2-C3-O6-C7 155°", "energy_above_the_lowest_ev": 0.035}
{"conformer": "5", "shape": "H13-N1-N2-C3 -92°; N1-N2-C3-C4 178°; N2-C3-C4-O5 -63°; C3-C4-O5-H19 46°; N2-C3-O6-C7 -67°", "energy_above_the_lowest_ev": 0.059}